## Isomers, computed (isolated molecules, 298.15 K, ±0.009 eV)

### C14H14N4O5S

isomer	ΔH relative to the lowest isomer listed (eV)
COC(=O)c1scc(/N=N/c2cc(N)c(CO)cn2)c1C(=O)OC	0.000
COC(=O)c1scc(/N=N\c2cc(N)c(CO)cn2)c1C(=O)OC	0.483

### C5H10NO2P

isomer	ΔH relative to the lowest isomer listed (eV)
CP(C)[C@H]1O[C@@H]1C(N)=O	0.000
CP(C)[C@H]1O[C@H]1C(N)=O	0.037

### C9H8O2

isomer	ΔH relative to the lowest isomer listed (eV)
O=C(O)[C@H]1C=CC2=CC=C[C@@H]21	0.000
O=C(O)[C@H]1C=CC2=CC=C[C@H]21	0.062